Conformers of C[C@H]1C[C@H](OC(F)(F)F)C[C@]2(/N=N/c3cc[nH]n3)CCCN[C@@H]2N1 (computed, isolated molecules, atoms numbered as in the SMILES, hydrogens last, machine-learned potential, ±0.4 kJ/mol):

| conformer | shape | relative energy (kJ/mol) |
| --- | --- | --- |
| 1 | C3-C4-O5-C6 102°; C4-O5-C6-F7 -176°; C10-C11-N12-N13 141°; N12-N13-C14-C15 2°; C10 on C11 equatorial; N12 on C11 axial; N24 on C23 axial | 0.0 |
| 2 | C3-C4-O5-C6 100°; C4-O5-C6-F7 -176°; C10-C11-N12-N13 -76°; N12-N13-C14-C15 -4°; C10 on C11 equatorial; N12 on C11 axial; N24 on C23 axial | 3.2 |
| 3 | C3-C4-O5-C6 72°; C4-O5-C6-F7 -83°; C10-C11-N12-N13 -108°; N12-N13-C14-C15 0°; C10 on C11 equatorial; N12 on C11 axial; N24 on C23 axial | 8.2 |